Reaction thermochemistry, computed (gas phase, 298.15 K, machine-learned potential, ±0.03 eV)

reaction: reaction enthalpy (eV); Gibbs energy of reaction (eV)
- CS(=O)(=O)OCC#N + methane (C) = acetonitrile (CC#N) + methyl methanesulfonate (COS(C)(=O)=O): -0.192; -0.243
- CS(=O)(=O)OCC#N + ammonia (N) = N#CCN + CS(=O)(=O)O: -0.238; -0.275
- CS(=O)(=O)OCC#N + water (O) = CS(=O)(=O)OCC(N)=O: -1.072; -0.542
- CS(=O)(=O)OCC#N + chlorine (ClCl) = CS(=O)(=O)OC(Cl)C#N + hydrogen chloride (Cl): -0.972; -0.929
- CS(=O)(=O)OCC#N + methane (C) = hydrogen cyanide (C#N) + CCOS(C)(=O)=O: 0.013; -0.003
- CS(=O)(=O)OCC#N + chlorine (ClCl) = N#CCOS(=O)(=O)CCl + hydrogen chloride (Cl): -0.941; -0.893
- CS(=O)(=O)OCC#N + water (O) = CS(=O)(=O)O + N#CCO: 0.022; -0.022
- CS(=O)(=O)OCC(F)(F)F + chlorine (ClCl) = O=S(=O)(CCl)OCC(F)(F)F + hydrogen chloride (Cl): -0.910; -0.885
- CS(=O)(=O)OCC(F)(F)F + methane (C) = CC(F)(F)F + methyl methanesulfonate (COS(C)(=O)=O): -0.089; -0.187
- CS(=O)(=O)OCC(F)(F)F + water (O) = CS(=O)(=O)O + OCC(F)(F)F: 0.035; -0.045
- CS(=O)(=O)OCC(F)(F)F + methane (C) = CCOS(C)(=O)=O + fluoroform (FC(F)F): 0.125; 0.015
- CS(=O)(=O)OCC(F)(F)F + ammonia (N) = NCC(F)(F)F + CS(=O)(=O)O: -0.214; -0.288
- CS(=O)(=O)OCC(F)(F)F + chlorine (ClCl) = CS(=O)(=O)OC(Cl)C(F)(F)F + hydrogen chloride (Cl): -1.111; -1.079
- CS(=O)(=O)OCC(F)F + methane (C) = CC(F)F + methyl methanesulfonate (COS(C)(=O)=O): 0.015; -0.096
- CS(=O)(=O)OCC(F)F + chlorine (ClCl) = O=S(=O)(CCl)OCC(F)F + hydrogen chloride (Cl): -0.934; -0.904
- CS(=O)(=O)OCC(F)F + water (O) = CS(=O)(=O)O + OCC(F)F: 0.059; -0.005
- CS(=O)(=O)OCC(F)F + ammonia (N) = NCC(F)F + CS(=O)(=O)O: -0.123; -0.181
- CS(=O)(=O)OCC(F)F + chlorine (ClCl) = CS(=O)(=O)OC(Cl)C(F)F + hydrogen chloride (Cl): -1.111; -1.072
- CS(=O)(=O)OCC(F)F + methane (C) = CCOS(C)(=O)=O + FCF: 0.196; 0.098
- CS(=O)(=O)OCC(N)=O + water (O) = CS(=O)(=O)O + NC(=O)CO: 0.105; 0.006
- CS(=O)(=O)OCC(N)=O + chlorine (ClCl) = NC(=O)COS(=O)(=O)CCl + hydrogen chloride (Cl): -0.929; -0.919
- CS(=O)(=O)OCC(N)=O + ammonia (N) = NCC(N)=O + CS(=O)(=O)O: -0.043; -0.125
- CS(=O)(=O)OCC(N)=O + water (O) = CS(=O)(=O)OCC(=O)O + ammonia (N): 0.128; 0.134
- CS(=O)(=O)OCC(N)=O + methane (C) = CCOS(C)(=O)=O + formamide (NC=O): 0.296; 0.152
- CS(=O)(=O)OCC(N)=O + methane (C) = acetamide (CC(N)=O) + methyl methanesulfonate (COS(C)(=O)=O): 0.185; -0.001
- CS(=O)(=O)OCC(N)=O + chlorine (ClCl) = CS(=O)(=O)OC(Cl)C(N)=O + hydrogen chloride (Cl): -1.118; -1.086
- CS(=O)(=O)OCC1CC1 + chlorine (ClCl) = CS(=O)(=O)OCC1CC1Cl + hydrogen chloride (Cl): -1.175; -1.167
- CS(=O)(=O)OCC1CC1 + methane (C) = methylcyclopropane (CC1CC1) + methyl methanesulfonate (COS(C)(=O)=O): 0.271; 0.152
- CS(=O)(=O)OCC1CC1 + ammonia (N) = aminomethylcyclopropane (NCC1CC1) + CS(=O)(=O)O: 0.097; 0.024
- CS(=O)(=O)OCC1CC1 + chlorine (ClCl) = CS(=O)(=O)OC(Cl)C1CC1 + hydrogen chloride (Cl): -1.332; -1.292
- CS(=O)(=O)OCC1CC1 + water (O) = CS(=O)(=O)O + hydroxymethylcyclopropane (OCC1CC1): 0.205; 0.131
- CS(=O)(=O)OCC1CC1 + hydrogen ([H][H]) = CCCCOS(C)(=O)=O: -1.562; -1.246
- CS(=O)(=O)OCC1CC1 + hydrogen ([H][H]) = CC(C)COS(C)(=O)=O: -1.644; -1.303
- CS(=O)(=O)OCC1CCC1 + ammonia (N) = aminomethylcyclobutane (NCC1CCC1) + CS(=O)(=O)O: 0.095; 0.035
- CS(=O)(=O)OCC1CCC1 + chlorine (ClCl) = CS(=O)(=O)OCC1CC(Cl)C1 + hydrogen chloride (Cl): -1.384; -1.343
- CS(=O)(=O)OCC1CCC1 + water (O) = CS(=O)(=O)O + hydroxymethylcyclobutane (OCC1CCC1): 0.223; 0.157
- CS(=O)(=O)OCC1CCC1 + hydrogen ([H][H]) = CCCCCOS(C)(=O)=O: -1.479; -1.170
- CS(=O)(=O)OCC1CCC1 + methane (C) = methylcyclobutane (CC1CCC1) + methyl methanesulfonate (COS(C)(=O)=O): 0.255; 0.150
- CS(=O)(=O)OCC1CCC1 + chlorine (ClCl) = O=S(=O)(CCl)OCC1CCC1 + hydrogen chloride (Cl): -0.968; -0.926
- CS(=O)(=O)OCC1CCC1 + hydrogen ([H][H]) = CCC(C)COS(C)(=O)=O: -1.541; -1.205
- CS(=O)(=O)OCCC#N + chlorine (ClCl) = N#CCCOS(=O)(=O)CCl + hydrogen chloride (Cl): -0.949; -0.932
- CS(=O)(=O)OCCC#N + ammonia (N) = N#CCCN + CS(=O)(=O)O: -0.036; -0.104
- CS(=O)(=O)OCCC#N + methane (C) = CCC#N + methyl methanesulfonate (COS(C)(=O)=O): 0.143; 0.024
- CS(=O)(=O)OCCC#N + chlorine (ClCl) = CS(=O)(=O)OCC(Cl)C#N + hydrogen chloride (Cl): -0.997; -0.969
- CS(=O)(=O)OCCC#N + methane (C) = hydrogen cyanide (C#N) + CCCOS(C)(=O)=O: 0.320; 0.285
- CS(=O)(=O)OCCC#N + water (O) = CS(=O)(=O)O + N#CCCO: 0.105; 0.033
- CS(=O)(=O)OCCC#N + water (O) = CS(=O)(=O)OCCC(N)=O: -0.927; -0.404
- CS(=O)(=O)OCCCO + methane (C) = 1-propanol (CCCO) + methyl methanesulfonate (COS(C)(=O)=O): 0.382; 0.215
- CS(=O)(=O)OCCCO = CS(=O)(=O)OCCC=O + hydrogen ([H][H]): 0.837; 0.430
- CS(=O)(=O)OCCCO + water (O) = CS(=O)(=O)O + OCCCO: 0.274; 0.176
- CS(=O)(=O)OCCCO + ammonia (N) = NCCCO + CS(=O)(=O)O: 0.098; 0.018
- CS(=O)(=O)OCCCO + chlorine (ClCl) = CS(=O)(=O)OC(Cl)CCO + hydrogen chloride (Cl): -1.304; -1.281
- CS(=O)(=O)OCCCO + chlorine (ClCl) = O=S(=O)(CCl)OCCCO + hydrogen chloride (Cl): -0.919; -0.899
- CS(=O)(=O)OCCCO = C=CCOS(C)(=O)=O + water (O): 0.562; 0.014
- CS(=O)(=O)OCCCO + methane (C) = ethanol (CCO) + CCOS(C)(=O)=O: 0.230; 0.065
- CS(=O)(=O)OCF + chlorine (ClCl) = O=S(=O)(CCl)OCF + hydrogen chloride (Cl): -0.896; -0.872
- CS(=O)(=O)OCF + water (O) = CS(=O)(=O)O + OCF: 0.042; -0.025
- CS(=O)(=O)OCF + ammonia (N) = NCF + CS(=O)(=O)O: -0.137; -0.200
- CS(=O)(=O)OCF + chlorine (ClCl) = CS(=O)(=O)OC(F)Cl + hydrogen chloride (Cl): -1.182; -1.157
- CS(=O)(=O)OCOC(F)(F)F + chlorine (ClCl) = O=S(=O)(CCl)OCOC(F)(F)F + hydrogen chloride (Cl): -0.898; -0.865
- CS(=O)(=O)OCOC(F)(F)F + chlorine (ClCl) = CS(=O)(=O)OC(Cl)OC(F)(F)F + hydrogen chloride (Cl): -1.027; -1.005
- CS(=O)(=O)OCOC(F)(F)F + water (O) = CS(=O)(=O)O + OCOC(F)(F)F: 0.029; -0.060
- CS(=O)(=O)OCOC(F)(F)F + ammonia (N) = NCOC(F)(F)F + CS(=O)(=O)O: -0.148; -0.250
- CS(=O)(=O)OCS + chlorine (ClCl) = O=S(=O)(CCl)OCS + hydrogen chloride (Cl): -0.967; -0.918
- CS(=O)(=O)OCS + chlorine (ClCl) = CS(=O)(=O)OC(S)Cl + hydrogen chloride (Cl): -1.117; -1.067
- CS(=O)(=O)OCS + ammonia (N) = NCS + CS(=O)(=O)O: -0.108; -0.148
- CS(=O)(=O)OCS + water (O) = CS(=O)(=O)O + OCS: 0.040; 0.001
- CS(=O)(=O)OC[SiH3] + water (O) = CS(=O)(=O)O + OC[SiH3]: 0.229; 0.181
- CS(=O)(=O)OC[SiH3] + chlorine (ClCl) = O=S(=O)(CCl)OC[SiH3] + hydrogen chloride (Cl): -0.907; -0.881
- CS(=O)(=O)OC[SiH3] + ammonia (N) = NC[SiH3] + CS(=O)(=O)O: 0.020; -0.019
- CS(=O)(=O)OC[SiH3] + chlorine (ClCl) = CS(=O)(=O)OC([SiH3])Cl + hydrogen chloride (Cl): -1.268; -1.209